Electron affinities of radicals, computed (gas phase, 298.15 K, ±2 kJ/mol)

radical	anion	electron affinity (kJ/mol)
C=CO[C](C=O)C=CCF	C=CO[C-](C=O)C=CCF	222.8